Electron affinities of radicals (computed, gas phase, 298.15 K, machine-learned potential, ±0.5 kcal/mol)

radical,anion,electron affinity (kcal/mol)
[C]#CCC1C=C1N(C)C,[C-]#CCC1C=C1N(C)C,67.1
COc1cccc(Cc2ccccc2)c1C([NH])=O,COc1cccc(Cc2ccccc2)c1C([NH-])=O,74.1
[CH2]C(=O)OC(=O)C[N+](=O)[O-],[CH2-]C(=O)OC(=O)C[N+](=O)[O-],71.7
[NH]C(=O)C=CCBr,[NH-]C(=O)C=CCBr,74.0
BrC1=Cc2cccc(Cc3ccccc3)c2[N]1,Brc1cc2cccc(Cc3ccccc3)c2[n-]1,67.4
O=C[C]1COC(C(F)(F)F)C1,O=C[C-]1COC(C(F)(F)F)C1,50.9
[CH2]S(=O)(=O)CNC(=O)NCF,[CH2-]S(=O)(=O)CNC(=O)NCF,65.6
CS(=O)(=O)[CH]NC(=O)NCF,CS(=O)(=O)[CH-]NC(=O)NCF,58.7
CS(=O)(=O)C[N]C(=O)NCF,CS(=O)(=O)C[N-]C(=O)NCF,84.7
CS(=O)(=O)CNC(=O)[N]CF,CS(=O)(=O)CNC(=O)[N-]CF,82.0
[CH2]C(=O)c1ccc(C(N)=O)cc1,[CH2-]C(=O)c1ccc(C(N)=O)cc1,53.3
CC(=O)c1ccc(C([NH])=O)cc1,CC(=O)c1ccc(C([NH-])=O)cc1,76.3
[NH]c1cccc(Br)c1,[NH-]c1cccc(Br)c1,46.5
CN(C)C1CCC[C](C#N)C1,CN(C)C1CCC[C-](C#N)C1,30.6